Heats of reaction, computed (gas phase, 298.15 K, ±3 kJ/mol)

| reaction | type | reaction enthalpy (kJ/mol) | Gibbs energy of reaction (kJ/mol) |
| --- | --- | --- | --- |
| CC(=O)c1cnccc1N + nitric acid, O[N+](=O)[O-] -> CC(=O)c1c(N)ccnc1[N+](=O)[O-] + water, O | nitration of the aromatic ring with nitric acid | -97 | -90 |
| CC(=O)c1cnccc1N + methane, C -> ethane, CC + Nc1ccncc1C=O | exchange of groups with methane | 34 | 31 |
| CC(=O)c1cnccc1N + methane, C -> acetaldehyde, CC=O + Cc1cnccc1N | exchange of groups with methane | 58 | 49 |
| CC(=O)c1cnccc1N + hydrogen cyanide, C#N -> CC(O)(C#N)c1cnccc1N | addition of hydrogen cyanide to the carbonyl group | -13 | 38 |
| CC(=O)c1cnccc1N(C)C + chlorine, ClCl -> CC(=O)c1c(N(C)C)ccnc1Cl + hydrogen chloride, Cl | chlorination of the aromatic ring | -121 | -120 |
| CC(=O)c1cnccc1N(C)C + methylamine, CN -> CN=C(C)c1cnccc1N(C)C + water, O | imine formation with methylamine | -9 | -5 |
| CC(=O)c1cnccc1N(C)C + hydrogen, [H][H] -> CC(O)c1cnccc1N(C)C | hydrogenation of the C=O bond | -57 | -18 |
| CC(=O)c1cnccc1N(C)C + water, O -> CN(C)c1ccncc1C(C)(O)O | hydration of the carbonyl group | -12 | 38 |